Conformers (computed, gas phase, atoms numbered as in the SMILES, hydrogens last, machine-learned potential, ±0.004 eV):

**CC(C)[C@H]1NCCC[C@@H]1CCC#N**

conformer: shape | ΔE (eV)
1: C1-C2-C4-N5 -67°; C8-C9-C10-C11 55°; C9-C10-C11-C12 56°; C2 on C4 equatorial; C10 on C9 equatorial | 0.000
2: C1-C2-C4-N5 49°; C8-C9-C10-C11 -179°; C9-C10-C11-C12 -51°; C2 on C4 axial; C10 on C9 axial | 0.022
3: C1-C2-C4-N5 -68°; C8-C9-C10-C11 56°; C9-C10-C11-C12 174°; C2 on C4 equatorial; C10 on C9 equatorial | 0.037
4: C1-C2-C4-N5 57°; C8-C9-C10-C11 54°; C9-C10-C11-C12 -83°; C2 on C4 equatorial; C10 on C9 equatorial | 0.071
5: C1-C2-C4-N5 62°; C8-C9-C10-C11 -73°; C9-C10-C11-C12 73°; C2 on C4 equatorial; C10 on C9 equatorial | 0.073

**NC[C@H]1CC(=O)N(Cl)C1**

1: H10-N1-C2-C3 -74°; N1-C2-C3-C4 -179° | 0.000
2: H10-N1-C2-C3 174°; N1-C2-C3-C4 -176° | 0.004
3: H10-N1-C2-C3 -161°; N1-C2-C3-C4 -57° | 0.033
4: H10-N1-C2-C3 173°; N1-C2-C3-C4 66° | 0.033
5: H10-N1-C2-C3 -60°; N1-C2-C3-C4 63° | 0.044